# Reaction thermochemistry (computed, isolated molecules, 298.15 K, ±3 kJ/mol)

reaction	type	ΔH (kJ/mol)
O=S(=O)(CS)NCBr + chlorine (ClCl) -> O=S(=O)(CS)NC(Cl)Br + hydrogen chloride (Cl)	chlorination of a saturated carbon	-94.8
O=S(=O)(CS)NCBr + ammonia (N) -> NCNS(=O)(=O)CS + hydrogen bromide (Br)	exchange of bromine for amino	10.3
O=S(=O)(CS)NCBr + hydrogen chloride (Cl) -> O=S(=O)(CS)NCCl + hydrogen bromide (Br)	exchange of bromine for chlorine	8.2
O=S(=O)(CS)NCBr + chlorine (ClCl) -> O=S(=O)(NCBr)C(S)Cl + hydrogen chloride (Cl)	chlorination of a saturated carbon	-94.0
C#CCCS(=O)(=O)O + hydrogen ([H][H]) -> C=CCCS(=O)(=O)O	hydrogenation of the C#C bond to C=C	-172.2
C#CCCS(=O)(=O)O + methane (C) -> ethylacetylene (C#CCC) + CS(=O)(=O)O	exchange of groups with methane	13.8
C#CCCS(=O)(=O)O + methane (C) -> acetylene (C#C) + CCCS(=O)(=O)O	exchange of groups with methane	28.8
C#CCCS(=O)(=O)O + chlorine (ClCl) -> C#CCC(Cl)S(=O)(=O)O + hydrogen chloride (Cl)	chlorination of a saturated carbon	-96.8
C=C(C)CS(=O)(=O)O + hydrogen bromide (Br) -> CC(CBr)CS(=O)(=O)O	addition of hydrogen bromide to the C=C bond	-61.7
C=C(C)CS(=O)(=O)O + water (O) -> CC(C)(O)CS(=O)(=O)O	addition of water to the C=C bond	-60.5
C=C(C)CS(=O)(=O)O + methane (C) -> isobutene (C=C(C)C) + CS(=O)(=O)O	exchange of groups with methane	11.9
C=C(C)CS(=O)(=O)O + bromine (BrBr) -> CC(Br)(CBr)CS(=O)(=O)O	addition of bromine to the C=C bond	-103.5
CC(=O)OCS(=O)(=O)O + methane (C) -> ethane (CC) + O=COCS(=O)(=O)O	exchange of groups with methane	48.4
CC(=O)OCS(=O)(=O)O + water (O) -> acetic acid (CC(=O)O) + O=S(=O)(O)CO	hydrolysis of the C(=O)-O bond	10.1
CC(=O)OCS(=O)(=O)O + chlorine (ClCl) -> CC(=O)OC(Cl)S(=O)(=O)O + hydrogen chloride (Cl)	chlorination of a saturated carbon	-98.7
CC(=O)OCS(=O)(=O)O + chlorine (ClCl) -> O=C(CCl)OCS(=O)(=O)O + hydrogen chloride (Cl)	chlorination of a saturated carbon	-90.3
CC(C)(C)CS(=O)(=O)O + methane (C) -> isobutane (CC(C)C) + CCS(=O)(=O)O	exchange of groups with methane	13.3
CC(C)(C)CS(=O)(=O)O + chlorine (ClCl) -> CC(C)(C)C(Cl)S(=O)(=O)O + hydrogen chloride (Cl)	chlorination of a saturated carbon	-104.6
CC(C)(C)CS(=O)(=O)O + chlorine (ClCl) -> CC(C)(CCl)CS(=O)(=O)O + hydrogen chloride (Cl)	chlorination of a saturated carbon	-121.7
CC(C)CS(=O)(=O)O + chlorine (ClCl) -> CC(C)(Cl)CS(=O)(=O)O + hydrogen chloride (Cl)	chlorination of a saturated carbon	-130.8
CC(C)CS(=O)(=O)O + methane (C) -> isobutane (CC(C)C) + CS(=O)(=O)O	exchange of groups with methane	11.9
CC(C)CS(=O)(=O)O + methane (C) -> ethane (CC) + CCCS(=O)(=O)O	exchange of groups with methane	15.9
CC(C)CS(=O)(=O)O + chlorine (ClCl) -> CC(C)C(Cl)S(=O)(=O)O + hydrogen chloride (Cl)	chlorination of a saturated carbon	-108.5